# Computed conformers (isolated molecules, atoms numbered as in the SMILES, hydrogens last, ±0.4 kJ/mol)

## CCO[C@@H]1CC[C@@H]2CC[C@@H]2[C@H]1Sc1ccc2cccnc2c1

conformer: shape | energy above the lowest (kJ/mol)
1: C1-C2-O3-C4 73°; C2-O3-C4-C5 -157°; C10-C11-S12-C13 -171°; C11-S12-C13-C14 -163° | 0.00
2: C1-C2-O3-C4 -168°; C2-O3-C4-C5 -68°; C10-C11-S12-C13 -176°; C11-S12-C13-C14 59° | 0.08
3: C1-C2-O3-C4 -82°; C2-O3-C4-C5 -90°; C10-C11-S12-C13 -174°; C11-S12-C13-C14 57° | 2.93
4: C1-C2-O3-C4 -80°; C2-O3-C4-C5 -93°; C10-C11-S12-C13 -172°; C11-S12-C13-C14 64° | 2.95
5: C1-C2-O3-C4 -178°; C2-O3-C4-C5 -154°; C10-C11-S12-C13 59°; C11-S12-C13-C14 103° | 8.67

## CCO[C@@H]1CC[C@@H]2CC[C@H]2[C@@H]1Sc1ccc2cccnc2c1

1: C1-C2-O3-C4 178°; C2-O3-C4-C5 -97°; C10-C11-S12-C13 163°; C11-S12-C13-C14 179°; O3 on C4 axial; C8 on C7 equatorial; C9 on C10 equatorial; S12 on C11 equatorial | 0.00
2: C1-C2-O3-C4 77°; C2-O3-C4-C5 -124°; C10-C11-S12-C13 172°; C11-S12-C13-C14 169°; O3 on C4 axial; C8 on C7 equatorial; C9 on C10 equatorial; S12 on C11 equatorial | 1.38
3: C1-C2-O3-C4 -177°; C2-O3-C4-C5 -84°; C10-C11-S12-C13 -166°; C11-S12-C13-C14 -64°; O3 on C4 axial; C8 on C7 equatorial; C9 on C10 equatorial; S12 on C11 equatorial | 2.03
4: C1-C2-O3-C4 179°; C2-O3-C4-C5 -91°; C10-C11-S12-C13 -19°; C11-S12-C13-C14 126°; O3 on C4 axial; C8 on C7 equatorial; C9 on C10 equatorial; S12 on C11 equatorial | 4.49
5: C1-C2-O3-C4 -83°; C2-O3-C4-C5 -88°; C10-C11-S12-C13 72°; C11-S12-C13-C14 -124°; O3 on C4 axial; C8 on C7 equatorial; C9 on C10 equatorial; S12 on C11 equatorial | 5.61

## CCO[C@@H]1CC[C@@H]2CC[C@H]2[C@H]1Sc1ccc2cccnc2c1

1: C1-C2-O3-C4 -180°; C2-O3-C4-C5 -153°; C10-C11-S12-C13 -83°; C11-S12-C13-C14 -175°; O3 on C4 axial; C8 on C7 equatorial; C9 on C10 equatorial; S12 on C11 axial | 0.00
2: C1-C2-O3-C4 176°; C2-O3-C4-C5 -155°; C10-C11-S12-C13 -167°; C11-S12-C13-C14 -177°; O3 on C4 axial; C8 on C7 equatorial; C9 on C10 equatorial; S12 on C11 axial | 0.37
3: C1-C2-O3-C4 -180°; C2-O3-C4-C5 -85°; C10-C11-S12-C13 -169°; C11-S12-C13-C14 -176°; O3 on C4 axial; C8 on C7 equatorial; C9 on C10 equatorial; S12 on C11 axial | 1.21
4: C1-C2-O3-C4 74°; C2-O3-C4-C5 -154°; C10-C11-S12-C13 -170°; C11-S12-C13-C14 -172°; O3 on C4 axial; C8 on C7 equatorial; C9 on C10 equatorial; S12 on C11 axial | 3.88
5: C1-C2-O3-C4 169°; C2-O3-C4-C5 -164°; C10-C11-S12-C13 -91°; C11-S12-C13-C14 124°; O3 on C4 axial; C8 on C7 equatorial; C9 on C10 equatorial; S12 on C11 axial | 8.37